## Computed conformers (gas phase, atoms numbered as in the SMILES, hydrogens last, ±0.4 kJ/mol)

### COc1ccc(/C=C/CBr)cc1

conformer: shape, ΔE (kJ/mol)
1: C1-O2-C3-C4 180°; C5-C6-C7-C8 7°; C7-C8-C9-Br10 112°, 0.0
2: C1-O2-C3-C4 -179°; C5-C6-C7-C8 169°; C7-C8-C9-Br10 -114°, 0.8
3: C1-O2-C3-C4 0°; C5-C6-C7-C8 2°; C7-C8-C9-Br10 114°, 0.8
4: C1-O2-C3-C4 180°; C5-C6-C7-C8 5°; C7-C8-C9-Br10 -1°, 7.1
5: C1-O2-C3-C4 -179°; C5-C6-C7-C8 -161°; C7-C8-C9-Br10 1°, 8.3

### COc1ccc(/C=C\CBr)cc1

1: C1-O2-C3-C4 180°; C5-C6-C7-C8 144°; C7-C8-C9-Br10 104°, 0.0
2: C1-O2-C3-C4 -1°; C5-C6-C7-C8 145°; C7-C8-C9-Br10 104°, 0.7

### CC(=O)N[C@@H]1CCC[C@@H]1CN

1: C1-C2-N4-C5 178°; C2-N4-C5-C6 -152°; C8-C9-C10-N11 174°; C9-C10-N11-H26 76°; hydrogen bond N11-H···O3 2.12 Å, 0.0
2: C1-C2-N4-C5 180°; C2-N4-C5-C6 -76°; C8-C9-C10-N11 173°; C9-C10-N11-H26 177°; hydrogen bond N4-H···N11 2.05 Å, 1.2
3: C1-C2-N4-C5 179°; C2-N4-C5-C6 -110°; C8-C9-C10-N11 -66°; C9-C10-N11-H26 63°; hydrogen bond N4-H···N11 2.19 Å, 2.6
4: C1-C2-N4-C5 -172°; C2-N4-C5-C6 -75°; C8-C9-C10-N11 -50°; C9-C10-N11-H26 -167°; hydrogen bond N4-H···N11 2.05 Å, 2.7
5: C1-C2-N4-C5 -177°; C2-N4-C5-C6 -73°; C8-C9-C10-N11 -50°; C9-C10-N11-H26 70°; hydrogen bond N4-H···N11 2.02 Å, 3.2

### CC(=O)N[C@@H]1CCC[C@H]1CN

1: C1-C2-N4-C5 -180°; C2-N4-C5-C6 -149°; C8-C9-C10-N11 63°; C9-C10-N11-H26 -161°; hydrogen bond N11-H···O3 2.18 Å, 0.0
2: C1-C2-N4-C5 -175°; C2-N4-C5-C6 -136°; C8-C9-C10-N11 -179°; C9-C10-N11-H26 -71°; hydrogen bond N11-H···O3 2.12 Å, 4.0
3: C1-C2-N4-C5 179°; C2-N4-C5-C6 -135°; C8-C9-C10-N11 180°; C9-C10-N11-H26 61°; hydrogen bond N11-H···O3 2.14 Å, 7.3
4: C1-C2-N4-C5 -180°; C2-N4-C5-C6 -166°; C8-C9-C10-N11 55°; C9-C10-N11-H26 -81°, 13.1
5: C1-C2-N4-C5 178°; C2-N4-C5-C6 -171°; C8-C9-C10-N11 169°; C9-C10-N11-H26 49°, 14.2